Computed vibrations of CC(C)[C@H](C[C@H]1C[C@H]([N+](=O)[O-])[C@@H]1Cl)O[C@H](N)C(F)(F)F, C11H18ClF3N2O3 (gas phase, harmonic)

Vibrational wavenumbers, cm⁻¹: 10, 26, 36, 41, 52, 58, 76, 85, 106, 123, 138, 180, 203, 220, 236, 247, 257, 272, 290, 297, 316, 343, 354, 383, 388, 427, 446, 490, 515, 524, 561, 594, 622, 630, 679, 708, 761, 805, 810, 825, 858, 874, 907, 932, 937, 941, 952, 979, 993, 1013, 1032, 1045, 1070, 1103, 1140, 1150, 1164, 1170, 1178, 1196, 1207, 1218, 1226, 1239, 1263, 1265, 1268, 1284, 1300, 1319, 1325, 1342, 1348, 1367, 1390, 1397, 1402, 1406, 1419, 1425, 1433, 1440, 1469, 1481, 1495, 1505, 1514, 1521, 1615, 1655, 3021, 3030, 3033, 3036, 3039, 3041, 3077, 3087, 3094, 3106, 3109, 3114, 3121, 3121, 3158, 3166, 3511, 3615
Zero-point energy: 794.2 kJ/mol
Entropy at 298.15 K (vibrations below 60 cm^-1 counted as 60): 638.4 J/(mol K)
Rotational constants (GHz): 0.393, 0.198, 0.161